## Calculated effects of one substituent (gas phase, 298.15 K, from a machine-learned potential, ±2 kJ/mol)

### Bond dissociation enthalpy

{"substituent": "aminomethyl", "molecule": "CC(C)(C)CNc1cccc(CN)c1", "product": "CC(C)(C)[CH]Nc1cccc(CN)c1 + [H]", "bond_dissociation_enthalpy_kj_per_mol": 380.9}
{"substituent": "methoxycarbonyl", "molecule": "COC(=O)c1cccc(NCC(C)(C)C)c1", "product": "COC(=O)c1cccc(N[CH]C(C)(C)C)c1 + [H]", "bond_dissociation_enthalpy_kj_per_mol": 381.5}
{"substituent": "H", "molecule": "CC(C)(C)CNc1ccccc1", "product": "CC(C)(C)[CH]Nc1ccccc1 + [H]", "bond_dissociation_enthalpy_kj_per_mol": 381.6}
{"substituent": "phenyl", "molecule": "CC(C)(C)CNc1cccc(-c2ccccc2)c1", "product": "CC(C)(C)[CH]Nc1cccc(-c2ccccc2)c1 + [H]", "bond_dissociation_enthalpy_kj_per_mol": 381.8}
{"substituent": "acetamido", "molecule": "CC(=O)Nc1cccc(NCC(C)(C)C)c1", "product": "CC(=O)Nc1cccc(N[CH]C(C)(C)C)c1 + [H]", "bond_dissociation_enthalpy_kj_per_mol": 382.0}
{"substituent": "acetyl", "molecule": "CC(=O)c1cccc(NCC(C)(C)C)c1", "product": "CC(=O)c1cccc(N[CH]C(C)(C)C)c1 + [H]", "bond_dissociation_enthalpy_kj_per_mol": 382.6}
{"substituent": "chloro", "molecule": "CC(C)(C)CNc1cccc(Cl)c1", "product": "CC(C)(C)[CH]Nc1cccc(Cl)c1 + [H]", "bond_dissociation_enthalpy_kj_per_mol": 382.7}
{"substituent": "cyano", "molecule": "CC(C)(C)CNc1cccc(C#N)c1", "product": "CC(C)(C)[CH]Nc1cccc(C#N)c1 + [H]", "bond_dissociation_enthalpy_kj_per_mol": 383.7}

### Deprotonation enthalpy

{"substituent": "nitro", "molecule": "CC(=O)CSC[N+](=O)[O-]", "product": "CC(=O)CS[CH-][N+](=O)[O-]", "deprotonation_enthalpy_kj_per_mol": 1416.4}
{"substituent": "formyl", "molecule": "CC(=O)CSCC=O", "product": "CC(=O)CS[CH-]C=O", "deprotonation_enthalpy_kj_per_mol": 1442.1}
{"substituent": "acetyl", "molecule": "CC(=O)CSCC(C)=O", "product": "CC(=O)[CH-]SCC(C)=O", "deprotonation_enthalpy_kj_per_mol": 1456.2}
{"substituent": "methylsulfonyl", "molecule": "CC(=O)CSCS(C)(=O)=O", "product": "CC(=O)CS[CH-]S(C)(=O)=O", "deprotonation_enthalpy_kj_per_mol": 1457.2}
{"substituent": "cyano", "molecule": "CC(=O)CSCC#N", "product": "CC(=O)CS[CH-]C#N", "deprotonation_enthalpy_kj_per_mol": 1460.0}
{"substituent": "carboxy", "molecule": "CC(=O)CSCC(=O)O", "product": "CC(=O)CS[CH-]C(=O)O", "deprotonation_enthalpy_kj_per_mol": 1460.2}
{"substituent": "methoxycarbonyl", "molecule": "COC(=O)CSCC(C)=O", "product": "COC(=O)[CH-]SCC(C)=O", "deprotonation_enthalpy_kj_per_mol": 1469.6}
{"substituent": "carbamoyl", "molecule": "CC(=O)CSCC(N)=O", "product": "CC(=O)CS[CH-]C(N)=O", "deprotonation_enthalpy_kj_per_mol": 1486.4}

### Hydrolysis of the C(=O)-N bond with O

{"substituent": "H", "molecule": "NCC(=O)NCC=O", "product": "NCC(=O)O + NCC=O", "reaction_enthalpy_kj_per_mol": 30.0}
{"substituent": "fluoro", "molecule": "NC(F)C(=O)NCC=O", "product": "NC(F)C(=O)O + NCC=O", "reaction_enthalpy_kj_per_mol": 33.1}
{"substituent": "isopropyl", "molecule": "CC(C)C(N)C(=O)NCC=O", "product": "CC(C)C(N)C(=O)O + NCC=O", "reaction_enthalpy_kj_per_mol": 33.3}
{"substituent": "dimethylphosphino", "molecule": "CP(C)C(N)C(=O)NCC=O", "product": "CP(C)C(N)C(=O)O + NCC=O", "reaction_enthalpy_kj_per_mol": 33.5}
{"substituent": "cyclopropyl", "molecule": "NC(C(=O)NCC=O)C1CC1", "product": "NC(C(=O)O)C1CC1 + NCC=O", "reaction_enthalpy_kj_per_mol": 34.6}
{"substituent": "phenyl", "molecule": "NC(C(=O)NCC=O)c1ccccc1", "product": "NC(C(=O)O)c1ccccc1 + NCC=O", "reaction_enthalpy_kj_per_mol": 36.7}
{"substituent": "nitro", "molecule": "NC(C(=O)NCC=O)[N+](=O)[O-]", "product": "NC(C(=O)O)[N+](=O)[O-] + NCC=O", "reaction_enthalpy_kj_per_mol": 37.2}
{"substituent": "methoxy", "molecule": "COC(N)C(=O)NCC=O", "product": "COC(N)C(=O)O + NCC=O", "reaction_enthalpy_kj_per_mol": 39.5}